Computed bonds broken and formed (gas phase, 298.15 K, bond dissociation enthalpies in kcal/mol, ±0.4 kcal/mol)

SCOCS + F -> FCOCS + S
Broken: C-S in SCOCS 73.6, F-H in F 136.3
Formed: C-F in FCOCS 116.3, S-H in S 90.9
ΔH = 209.9 - 207.2 = 2.7 kcal/mol